Bond lengths and angles (calculated, isolated molecules, atoms numbered as in the SMILES, hydrogens last):

C/C(F)=C/c1ccco1:

{"bond": "C1-C2", "length_angstrom": 1.481}
{"bond": "C2-F3", "length_angstrom": 1.350}
{"bond": "C2=C4", "length_angstrom": 1.333}
{"bond": "C4-C5", "length_angstrom": 1.443}
{"bond": "C5:C6", "length_angstrom": 1.364}
{"bond": "C6:C7", "length_angstrom": 1.428}
{"bond": "C7:C8", "length_angstrom": 1.355}
{"bond": "C8:O9", "length_angstrom": 1.358}
{"bond": "O9:C5", "length_angstrom": 1.368}
{"bond": "C1-H10", "length_angstrom": 1.090}
{"bond": "C1-H11", "length_angstrom": 1.090}
{"bond": "C1-H12", "length_angstrom": 1.086}
{"bond": "C4-H13", "length_angstrom": 1.079}
{"bond": "C6-H14", "length_angstrom": 1.074}
{"bond": "C7-H15", "length_angstrom": 1.075}
{"bond": "C8-H16", "length_angstrom": 1.074}

{"angle": "C1-C2-F3", "value_degrees": 112.6}
{"angle": "C1-C2-C4", "value_degrees": 128.3}
{"angle": "F3-C2-C4", "value_degrees": 119.2}
{"angle": "C2-C4-C5", "value_degrees": 125.7}
{"angle": "C4-C5-C6", "value_degrees": 135.3}
{"angle": "C4-C5-O9", "value_degrees": 114.9}
{"angle": "C6-C5-O9", "value_degrees": 109.8}
{"angle": "C5-C6-C7", "value_degrees": 106.3}
{"angle": "C6-C7-C8", "value_degrees": 106.2}
{"angle": "C7-C8-O9", "value_degrees": 110.6}
{"angle": "C8-O9-C5", "value_degrees": 107.0}

C/C(F)=C\c1ccco1:

{"bond": "C1-C2", "length_angstrom": 1.482}
{"bond": "C2-F3", "length_angstrom": 1.351}
{"bond": "C2=C4", "length_angstrom": 1.333}
{"bond": "C4-C5", "length_angstrom": 1.448}
{"bond": "C5:C6", "length_angstrom": 1.364}
{"bond": "C6:C7", "length_angstrom": 1.430}
{"bond": "C7:C8", "length_angstrom": 1.354}
{"bond": "C8:O9", "length_angstrom": 1.358}
{"bond": "O9:C5", "length_angstrom": 1.366}
{"bond": "C1-H10", "length_angstrom": 1.090}
{"bond": "C1-H11", "length_angstrom": 1.086}
{"bond": "C1-H12", "length_angstrom": 1.089}
{"bond": "C4-H13", "length_angstrom": 1.081}
{"bond": "C6-H14", "length_angstrom": 1.075}
{"bond": "C7-H15", "length_angstrom": 1.075}
{"bond": "C8-H16", "length_angstrom": 1.074}

{"angle": "C1-C2-F3", "value_degrees": 112.3}
{"angle": "C1-C2-C4", "value_degrees": 130.3}
{"angle": "F3-C2-C4", "value_degrees": 117.5}
{"angle": "C2-C4-C5", "value_degrees": 125.2}
{"angle": "C4-C5-C6", "value_degrees": 135.5}
{"angle": "C4-C5-O9", "value_degrees": 114.9}
{"angle": "C6-C5-O9", "value_degrees": 109.6}
{"angle": "C5-C6-C7", "value_degrees": 106.5}
{"angle": "C6-C7-C8", "value_degrees": 106.1}
{"angle": "C7-C8-O9", "value_degrees": 110.6}
{"angle": "C8-O9-C5", "value_degrees": 107.2}

C/C(F)=C/c1ccncc1:

{"bond": "C1-C2", "length_angstrom": 1.483}
{"bond": "C2-F3", "length_angstrom": 1.348}
{"bond": "C2=C4", "length_angstrom": 1.334}
{"bond": "C4-C5", "length_angstrom": 1.462}
{"bond": "C5:C6", "length_angstrom": 1.398}
{"bond": "C6:C7", "length_angstrom": 1.387}
{"bond": "C7:N8", "length_angstrom": 1.335}
{"bond": "N8:C9", "length_angstrom": 1.336}
{"bond": "C9:C10", "length_angstrom": 1.388}
{"bond": "C10:C5", "length_angstrom": 1.399}
{"bond": "C1-H11", "length_angstrom": 1.086}
{"bond": "C1-H12", "length_angstrom": 1.090}
{"bond": "C1-H13", "length_angstrom": 1.089}
{"bond": "C4-H14", "length_angstrom": 1.081}
{"bond": "C6-H15", "length_angstrom": 1.082}
{"bond": "C7-H16", "length_angstrom": 1.082}
{"bond": "C9-H17", "length_angstrom": 1.082}
{"bond": "C10-H18", "length_angstrom": 1.077}

{"angle": "C1-C2-F3", "value_degrees": 111.8}
{"angle": "C1-C2-C4", "value_degrees": 127.4}
{"angle": "F3-C2-C4", "value_degrees": 120.8}
{"angle": "C2-C4-C5", "value_degrees": 129.2}
{"angle": "C4-C5-C6", "value_degrees": 118.2}
{"angle": "C4-C5-C10", "value_degrees": 125.2}
{"angle": "C6-C5-C10", "value_degrees": 116.6}
{"angle": "C5-C6-C7", "value_degrees": 119.9}
{"angle": "C6-C7-N8", "value_degrees": 123.8}
{"angle": "C7-N8-C9", "value_degrees": 116.2}
{"angle": "N8-C9-C10", "value_degrees": 124.6}
{"angle": "C9-C10-C5", "value_degrees": 119.0}

C/C(N)=C/C(C)(C)C:

{"bond": "C1-C2", "length_angstrom": 1.498}
{"bond": "C2-N3", "length_angstrom": 1.400}
{"bond": "C2=C4", "length_angstrom": 1.343}
{"bond": "C4-C5", "length_angstrom": 1.516}
{"bond": "C5-C6", "length_angstrom": 1.533}
{"bond": "C5-C7", "length_angstrom": 1.529}
{"bond": "C5-C8", "length_angstrom": 1.533}
{"bond": "C1-H9", "length_angstrom": 1.086}
{"bond": "C1-H10", "length_angstrom": 1.091}
{"bond": "C1-H11", "length_angstrom": 1.092}
{"bond": "N3-H12", "length_angstrom": 1.005}
{"bond": "N3-H13", "length_angstrom": 1.007}
{"bond": "C4-H14", "length_angstrom": 1.083}
{"bond": "C6-H15", "length_angstrom": 1.092}
{"bond": "C6-H16", "length_angstrom": 1.090}
{"bond": "C6-H17", "length_angstrom": 1.089}
{"bond": "C7-H18", "length_angstrom": 1.091}
{"bond": "C7-H19", "length_angstrom": 1.091}
{"bond": "C7-H20", "length_angstrom": 1.091}
{"bond": "C8-H21", "length_angstrom": 1.092}
{"bond": "C8-H22", "length_angstrom": 1.090}
{"bond": "C8-H23", "length_angstrom": 1.090}

{"angle": "C1-C2-N3", "value_degrees": 112.9}
{"angle": "C1-C2-C4", "value_degrees": 121.8}
{"angle": "N3-C2-C4", "value_degrees": 125.2}
{"angle": "C2-C4-C5", "value_degrees": 128.3}
{"angle": "C4-C5-C6", "value_degrees": 111.4}
{"angle": "C4-C5-C7", "value_degrees": 108.0}
{"angle": "C4-C5-C8", "value_degrees": 111.5}
{"angle": "C6-C5-C7", "value_degrees": 108.0}
{"angle": "C6-C5-C8", "value_degrees": 110.1}
{"angle": "C7-C5-C8", "value_degrees": 107.7}

C/C(N)=C\[C@H]1CO1:

{"bond": "C1-C2", "length_angstrom": 1.497}
{"bond": "C2-N3", "length_angstrom": 1.399}
{"bond": "C2=C4", "length_angstrom": 1.342}
{"bond": "C4-C5", "length_angstrom": 1.467}
{"bond": "C5-C6", "length_angstrom": 1.464}
{"bond": "C6-O7", "length_angstrom": 1.427}
{"bond": "O7-C5", "length_angstrom": 1.445}
{"bond": "C1-H8", "length_angstrom": 1.092}
{"bond": "C1-H9", "length_angstrom": 1.084}
{"bond": "C1-H10", "length_angstrom": 1.090}
{"bond": "N3-H11", "length_angstrom": 1.007}
{"bond": "N3-H12", "length_angstrom": 1.007}
{"bond": "C4-H13", "length_angstrom": 1.085}
{"bond": "C5-H14", "length_angstrom": 1.082}
{"bond": "C6-H15", "length_angstrom": 1.084}
{"bond": "C6-H16", "length_angstrom": 1.083}

{"angle": "C1-C2-N3", "value_degrees": 112.8}
{"angle": "C1-C2-C4", "value_degrees": 125.7}
{"angle": "N3-C2-C4", "value_degrees": 121.4}
{"angle": "C2-C4-C5", "value_degrees": 125.8}
{"angle": "C4-C5-C6", "value_degrees": 121.1}
{"angle": "C4-C5-O7", "value_degrees": 116.2}
{"angle": "C6-C5-O7", "value_degrees": 58.8}
{"angle": "C5-C6-O7", "value_degrees": 60.0}
{"angle": "C6-O7-C5", "value_degrees": 61.3}

C/C(N)=C\CC(=O)O:

{"bond": "C1-C2", "length_angstrom": 1.496}
{"bond": "C2-N3", "length_angstrom": 1.400}
{"bond": "C2=C4", "length_angstrom": 1.341}
{"bond": "C4-C5", "length_angstrom": 1.505}
{"bond": "C5-C6", "length_angstrom": 1.505}
{"bond": "C6=O7", "length_angstrom": 1.204}
{"bond": "C6-O8", "length_angstrom": 1.350}
{"bond": "C1-H9", "length_angstrom": 1.090}
{"bond": "C1-H10", "length_angstrom": 1.084}
{"bond": "C1-H11", "length_angstrom": 1.092}
{"bond": "N3-H12", "length_angstrom": 1.007}
{"bond": "N3-H13", "length_angstrom": 1.007}
{"bond": "C4-H14", "length_angstrom": 1.083}
{"bond": "C5-H15", "length_angstrom": 1.086}
{"bond": "C5-H16", "length_angstrom": 1.089}
{"bond": "O8-H17", "length_angstrom": 0.965}

{"angle": "C1-C2-N3", "value_degrees": 113.2}
{"angle": "C1-C2-C4", "value_degrees": 125.0}
{"angle": "N3-C2-C4", "value_degrees": 121.7}
{"angle": "C2-C4-C5", "value_degrees": 124.8}
{"angle": "C4-C5-C6", "value_degrees": 110.8}
{"angle": "C5-C6-O7", "value_degrees": 125.6}
{"angle": "C5-C6-O8", "value_degrees": 112.0}
{"angle": "O7-C6-O8", "value_degrees": 122.4}